**Computed electron affinities of radicals (gas phase, 298.15 K, ±1.9 kJ/mol)**

radical	anion	electron affinity (kJ/mol)
FC(F)(F)CSC[S]	FC(F)(F)CSC[S-]	265